Molecules in contact, computed (isolated molecules, best geometry found, against the relaxed molecules far apart, from a machine-learned potential, ±0.4 kJ/mol):

| pair | energy gained on contact (kJ/mol) | closest contact |
| --- | --- | --- |
| CC(C)(C)CP with C | 5 | H···H 2.53 Å |
| CF with [SiH4] | 7 | H···H 2.80 Å |
| N=CCBr with CBr | 16 | N···H 2.45 Å |
| SC1=CCC1 with CBr | 17 | C···H 2.79 Å |
| [SiH3]/C=C/Br with C1CO1 | 18 | H···O 2.25 Å |
| NCCN with C1CCOC1 | 18 | H···O 2.25 Å |
| CC[P@@H]C with C1CO1 | 19 | H···O 2.60 Å |
| C/N=N/CSC with CC=O | 24 | H···O 2.53 Å |
| CONC(N)=O with C#N | 30 | O···H 1.97 Å |
| O with c1cnc[nH]1 | 31 | H···N 1.94 Å |
| COC=O with O=c1cc[nH]c(=O)[nH]1 | 34 | O···H 1.90 Å |
| NCC[C@@H](N)O with CCO | 39 | O···H 1.85 Å |